Computed geometry (isolated molecules, Å, at the energy minimum)

C=C[C@@H]1C[C@H]1P(C)C, C7H13P:

21
C7H13P
H -0.01 2.84 0.85
H 1.75 -1.01 1.78
H -0.20 -3.09 -0.88
C -0.21 -0.14 -0.16
C -2.04 2.72 0.42
C -0.77 2.35 0.26
H -2.24 0.29 -0.94
C 0.58 -2.80 -0.18
C -0.29 1.30 -0.66
H -2.84 2.27 -0.15
H -1.01 -0.07 -2.23
H -2.31 3.48 1.14
H 0.54 1.59 -1.29
H 2.66 0.18 0.83
H 0.17 -2.83 0.83
C 2.29 -0.84 0.85
P 1.23 -1.14 -0.62
H 3.15 -1.51 0.82
H -0.63 -0.30 0.83
C -1.20 0.26 -1.22
H 1.39 -3.54 -0.25

Rotational constants (GHz): 3.537, 0.897, 0.800

C=C[C@@H]1C[C@H]1[SiH3], C5H10Si:

16
C5H10Si
H -0.99 -0.27 -1.33
H 0.41 1.65 -2.22
C -0.11 -0.28 0.70
C 0.74 1.03 -1.40
H -2.16 -2.01 0.44
Si -0.86 -1.90 1.14
H 0.01 -3.03 0.73
C -0.33 0.29 -0.68
C -1.00 0.93 0.50
H 2.43 0.38 -0.30
C 2.04 0.99 -1.10
H 2.75 1.58 -1.66
H -0.61 1.88 0.83
H -2.07 0.81 0.61
H -1.10 -2.01 2.60
H 0.86 -0.05 1.14

Rotational constants (GHz): 6.121, 1.553, 1.392